# Conformers (computed, isolated molecules, atoms numbered as in the SMILES, hydrogens last, ±0.004 eV)

## O=C(O)CC=C=CCCCl

| conformer | shape | energy above the lowest (eV) |
| --- | --- | --- |
| 1 | O1-C2-O3-H11 0°; O1-C2-C4-C5 -10°; C2-C4-C5-C6 -130°; C6-C7-C8-C9 8°; C7-C8-C9-Cl10 70° | 0.000 |
| 2 | O1-C2-O3-H11 0°; O1-C2-C4-C5 -1°; C2-C4-C5-C6 -119°; C6-C7-C8-C9 0°; C7-C8-C9-Cl10 180° | 0.008 |
| 3 | O1-C2-O3-H11 -1°; O1-C2-C4-C5 -14°; C2-C4-C5-C6 101°; C6-C7-C8-C9 -2°; C7-C8-C9-Cl10 179° | 0.010 |
| 4 | O1-C2-O3-H11 0°; O1-C2-C4-C5 8°; C2-C4-C5-C6 130°; C6-C7-C8-C9 -117°; C7-C8-C9-Cl10 -64° | 0.014 |
| 5 | O1-C2-O3-H11 0°; O1-C2-C4-C5 -9°; C2-C4-C5-C6 -128°; C6-C7-C8-C9 113°; C7-C8-C9-Cl10 -65° | 0.019 |

## O=C(O)CC=C=CC[N+](=O)[O-]

| conformer | shape | energy above the lowest (eV) |
| --- | --- | --- |
| 1 | O1-C2-O3-H12 0°; O1-C2-C4-C5 -7°; C2-C4-C5-C6 -130°; C6-C7-C8-N9 -113°; C7-C8-N9-O10 -73° | 0.000 |
| 2 | O1-C2-O3-H12 0°; O1-C2-C4-C5 8°; C2-C4-C5-C6 129°; C6-C7-C8-N9 -120°; C7-C8-N9-O10 126° | 0.015 |
| 3 | O1-C2-O3-H12 1°; O1-C2-C4-C5 20°; C2-C4-C5-C6 -91°; C6-C7-C8-N9 121°; C7-C8-N9-O10 -125° | 0.042 |
| 4 | O1-C2-O3-H12 -1°; O1-C2-C4-C5 -22°; C2-C4-C5-C6 74°; C6-C7-C8-N9 -117°; C7-C8-N9-O10 -64° | 0.043 |